## Calculated conformers (gas phase, atoms numbered as in the SMILES, hydrogens last, machine-learned potential, ±0.4 kJ/mol)

### C=C[C@H]1CCC[C@@H]1N(C)C

conformer: shape | relative energy (kJ/mol)
1: C1-C2-C3-C4 119°; C6-C7-N8-C9 176° | 0.0
2: C1-C2-C3-C4 -1°; C6-C7-N8-C9 55° | 3.3
3: C1-C2-C3-C4 116°; C6-C7-N8-C9 -64° | 5.1
4: C1-C2-C3-C4 117°; C6-C7-N8-C9 -77° | 5.5
5: C1-C2-C3-C4 -102°; C6-C7-N8-C9 165° | 10.2

### CCc1cccc(/C=C/CNC(C)=O)c1

1: C1-C2-C3-C4 -85°; C6-C7-C8-C9 -175°; C8-C9-C10-N11 122°; C9-C10-N11-C12 83°; C10-N11-C12-C13 -174° | 0.0
2: C1-C2-C3-C4 -82°; C6-C7-C8-C9 173°; C8-C9-C10-N11 120°; C9-C10-N11-C12 123°; C10-N11-C12-C13 -179° | 0.1
3: C1-C2-C3-C4 -93°; C6-C7-C8-C9 10°; C8-C9-C10-N11 -119°; C9-C10-N11-C12 -111°; C10-N11-C12-C13 178° | 0.3
4: C1-C2-C3-C4 -90°; C6-C7-C8-C9 -5°; C8-C9-C10-N11 119°; C9-C10-N11-C12 126°; C10-N11-C12-C13 -179° | 0.3

### CCc1cccc(/C=C\CNC(C)=O)c1

1: C1-C2-C3-C4 -105°; C6-C7-C8-C9 -144°; C8-C9-C10-N11 43°; C9-C10-N11-C12 -129°; C10-N11-C12-C13 170° | 0.0
2: C1-C2-C3-C4 80°; C6-C7-C8-C9 -138°; C8-C9-C10-N11 43°; C9-C10-N11-C12 -134°; C10-N11-C12-C13 175° | 1.9
3: C1-C2-C3-C4 -101°; C6-C7-C8-C9 -151°; C8-C9-C10-N11 -96°; C9-C10-N11-C12 141°; C10-N11-C12-C13 179° | 3.8
4: C1-C2-C3-C4 86°; C6-C7-C8-C9 -38°; C8-C9-C10-N11 -43°; C9-C10-N11-C12 132°; C10-N11-C12-C13 -170° | 4.6
5: C1-C2-C3-C4 -95°; C6-C7-C8-C9 -138°; C8-C9-C10-N11 -111°; C9-C10-N11-C12 -80°; C10-N11-C12-C13 173° | 8.1

### C#C/C=C/[C@H](O)[Si](C)(C)C

1: C3-C4-C5-O6 15°; C4-C5-O6-H15 57°; C4-C5-Si7-C8 -56° | 0.0
2: C3-C4-C5-O6 -135°; C4-C5-O6-H15 56°; C4-C5-Si7-C8 -62° | 3.7
3: C3-C4-C5-O6 -142°; C4-C5-O6-H15 -171°; C4-C5-Si7-C8 170° | 10.3

### CC(=O)NC(=N)Cc1cccs1

1: C1-C2-N4-C5 -178°; C2-N4-C5-N6 -1°; N4-C5-C7-C8 -44°; C5-C7-C8-C9 108°; hydrogen bond N6-H···O3 2.04 Å | 0.0
2: C1-C2-N4-C5 177°; C2-N4-C5-N6 178°; N4-C5-C7-C8 -177°; C5-C7-C8-C9 -91° | 0.6
3: C1-C2-N4-C5 -179°; C2-N4-C5-N6 -1°; N4-C5-C7-C8 -51°; C5-C7-C8-C9 -72°; hydrogen bond N6-H···O3 2.04 Å | 1.5
4: C1-C2-N4-C5 178°; C2-N4-C5-N6 164°; N4-C5-C7-C8 -68°; C5-C7-C8-C9 113° | 3.4
5: C1-C2-N4-C5 5°; C2-N4-C5-N6 -1°; N4-C5-C7-C8 -50°; C5-C7-C8-C9 -68° | 11.0

### CS(=O)(=O)C/C(O)=C\CF

1: C1-S2-C5-C6 -64°; S2-C5-C6-O7 -61°; C5-C6-O7-H16 27°; C6-C8-C9-F10 -71°; hydrogen bond O7-H···O4 1.91 Å | 0.0
2: C1-S2-C5-C6 -63°; S2-C5-C6-O7 -59°; C5-C6-O7-H16 25°; C6-C8-C9-F10 96°; hydrogen bond O7-H···O4 1.91 Å | 7.3
3: C1-S2-C5-C6 59°; S2-C5-C6-O7 -94°; C5-C6-O7-H16 -180°; C6-C8-C9-F10 119° | 11.1
4: C1-S2-C5-C6 -170°; S2-C5-C6-O7 65°; C5-C6-O7-H16 -32°; C6-C8-C9-F10 -77°; hydrogen bond O7-H···O3 1.95 Å | 13.6
5: C1-S2-C5-C6 171°; S2-C5-C6-O7 -66°; C5-C6-O7-H16 32°; C6-C8-C9-F10 87°; hydrogen bond O7-H···O4 1.96 Å | 13.6